Enthalpies of isomers, computed (isolated molecules, 298.15 K):

C8H12 (±0.8 kJ/mol)

isomer                 relative enthalpy (kJ/mol)
C#CC[C@@H]1C[C@@H]1CC  5.9
C#CC[C@@H]1C[C@H]1CC   0.0

C18H30N2OSi (±4 kJ/mol)

isomer                                                                   relative enthalpy (kJ/mol)
C[Si](C)(C[C@@H](O)[C@@H]1C[C@@H]2CC[C@@H]2[C@@H]2CCC[C@H]21)c1cc[nH]n1  239.3
CC(C)(C)C[Si](C)(C)N1C[C@@H](C(N)=O)CCc2ccccc21                          0.0